Enthalpies of homolysis, calculated (gas phase, 298.15 K, ±2 kJ/mol):

CC(CC=O)[Si](C)(C)C:

| bond | radicals formed | enthalpy of homolysis (kJ/mol) |
| --- | --- | --- |
| C-C | C[CH][Si](C)(C)C + [CH2]C=O | 326.4 |
| C-C | [CH2]C(C)[Si](C)(C)C + [CH]=O (formyl radical) | 339.3 |
| C-C | [CH3] (methyl radical) + C[Si](C)(C)[CH]CC=O | 355.1 |
| C-H | CC([CH]C=O)[Si](C)(C)C + [H] (hydrogen atom) | 359.3 |
| C-Si | C[CH]CC=O + C[Si](C)C | 361.9 |
| C-H | CC(C[C]=O)[Si](C)(C)C + [H] (hydrogen atom) | 371.3 |
| C-Si | CC(CC=O)[Si](C)C + [CH3] (methyl radical) | 388.3 |
| C-H | C[C](CC=O)[Si](C)(C)C + [H] (hydrogen atom) | 393.6 |
| C-H | [CH2]C(CC=O)[Si](C)(C)C + [H] (hydrogen atom) | 414.3 |
| C-H | [CH2][Si](C)(C)C(C)CC=O + [H] (hydrogen atom) | 422.5 |

CC(CC=O)c1ccc(C(F)(F)F)cc1:

| bond | radicals formed | enthalpy of homolysis (kJ/mol) |
| --- | --- | --- |
| C-C | C[CH]c1ccc(C(F)(F)F)cc1 + [CH2]C=O | 289.8 |
| C-C | [CH3] (methyl radical) + O=CC[CH]c1ccc(C(F)(F)F)cc1 | 322.3 |
| C-C | [CH2]C(C)c1ccc(C(F)(F)F)cc1 + [CH]=O (formyl radical) | 349.4 |
| C-H | C[C](CC=O)c1ccc(C(F)(F)F)cc1 + [H] (hydrogen atom) | 365.1 |
| C-H | CC(C[C]=O)c1ccc(C(F)(F)F)cc1 + [H] (hydrogen atom) | 373.8 |
| C-H | CC([CH]C=O)c1ccc(C(F)(F)F)cc1 + [H] (hydrogen atom) | 380.3 |
| C-C | C[CH]CC=O + FC(F)(F)c1cc[c]cc1 | 424.4 |
| C-H | [CH2]C(CC=O)c1ccc(C(F)(F)F)cc1 + [H] (hydrogen atom) | 424.7 |
| C-C | CC(CC=O)c1cc[c]cc1 + F[C](F)F | 464.6 |
| C-H | CC(CC=O)c1[c]cc(C(F)(F)F)cc1 + [H] (hydrogen atom) | 469.2 |
| C-H | CC(CC=O)c1c[c]c(C(F)(F)F)cc1 + [H] (hydrogen atom) | 476.2 |
| C-F | CC(CC=O)c1ccc([C](F)F)cc1 + [F] (fluorine atom) | 500.3 |

CC(CC=O)c1ccc(F)cc1:

| bond | radicals formed | enthalpy of homolysis (kJ/mol) |
| --- | --- | --- |
| C-C | C[CH]c1ccc(F)cc1 + [CH2]C=O | 291.1 |
| C-C | [CH3] (methyl radical) + O=CC[CH]c1ccc(F)cc1 | 325.1 |
| C-C | [CH2]C(C)c1ccc(F)cc1 + [CH]=O (formyl radical) | 349.7 |
| C-H | C[C](CC=O)c1ccc(F)cc1 + [H] (hydrogen atom) | 365.2 |
| C-H | CC(C[C]=O)c1ccc(F)cc1 + [H] (hydrogen atom) | 373.1 |
| C-H | CC([CH]C=O)c1ccc(F)cc1 + [H] (hydrogen atom) | 379.3 |
| C-H | [CH2]C(CC=O)c1ccc(F)cc1 + [H] (hydrogen atom) | 424.5 |
| C-C | C[CH]CC=O + Fc1cc[c]cc1 | 424.7 |
| C-H | CC(CC=O)c1[c]cc(F)cc1 + [H] (hydrogen atom) | 468.0 |
| C-H | CC(CC=O)c1c[c]c(F)cc1 + [H] (hydrogen atom) | 481.0 |
| C-F | CC(CC=O)c1cc[c]cc1 + [F] (fluorine atom) | 529.8 |